Computed electron affinities of radicals (gas phase, 298.15 K, ±2 kJ/mol):

radical: anion | electron affinity (kJ/mol)
- C[Si](C)(C)CC=CC[NH]: C[Si](C)(C)CC=CC[NH-] | 90
- Cc1ccc(C=C[CH]C(=O)O)cc1: Cc1ccc(C=C[CH-]C(=O)O)cc1 | 180
- Cc1ccc(C=CCC([O])=O)cc1: Cc1ccc(C=CCC(=O)[O-])cc1 | 346
- Cc1ccc(C=CC[CH]C#N)cc1: Cc1ccc(C=CC[CH-]C#N)cc1 | 159